Reaction enthalpies from bond strengths (computed, gas phase, 298.15 K, bond dissociation enthalpies in kJ/mol, machine-learned potential, ±2 kJ/mol)

N#CCC(=O)NCC(=O)O + bromine (BrBr) → N#CCC(=O)NCBr + O=C(O)Br: ΔH -3.2 kJ/mol
  broken: C-C in N#CCC(=O)NCC(=O)O 358.1, Br-Br in bromine (BrBr) 192.5
  formed: C-Br in N#CCC(=O)NCBr 266.1, C-Br in O=C(O)Br 287.7

N#CCNS(=O)(=O)CC(N)=O + hydrogen chloride (Cl) → N#CC(Cl)NS(=O)(=O)CC(N)=O + hydrogen ([H][H]): ΔH 84.1 kJ/mol
  broken: C-H in N#CCNS(=O)(=O)CC(N)=O 369.8, Cl-H in hydrogen chloride (Cl) 431.1
  formed: C-Cl in N#CC(Cl)NS(=O)(=O)CC(N)=O 281.4, H-H in hydrogen ([H][H]) 435.4

COC(=O)C(=O)CC(=O)O + chlorine (ClCl) → O=C(O)CC(=O)Cl + COC(=O)Cl: ΔH -125.2 kJ/mol
  broken: C-C in COC(=O)C(=O)CC(=O)O 340.5, Cl-Cl in chlorine (ClCl) 242.0
  formed: C-Cl in O=C(O)CC(=O)Cl 348.0, C-Cl in COC(=O)Cl 359.7